Calculated geometry (gas phase, Å, at the energy minimum):

26
C12H12OS
H -1.8831 0.8309 -2.2356
C 2.6121 -3.3486 1.0628
H -2.9418 -0.0960 -0.1647
C 0.8783 0.6344 -0.5374
C -1.5246 3.2589 0.1920
C 0.0281 1.2377 -1.3673
H -1.2299 2.6084 1.0145
C 2.0928 -2.0779 1.4370
C 2.0941 -3.7893 -0.1203
H -1.4076 -1.1917 1.3349
C -1.4623 1.1164 -1.2689
H -2.2365 4.0061 0.5278
C -1.0340 -0.4823 0.6067
H 0.7539 0.1921 1.5377
C 0.4547 -0.2689 0.5884
C -1.8820 0.1181 -0.2279
H 1.9455 0.7622 -0.6713
H 2.3694 -1.5487 2.3372
H 3.3316 -3.9053 1.6425
H 2.3047 -4.7105 -0.6363
O -3.1037 2.8320 -1.5408
C 1.1938 -1.5805 0.5352
H -0.6223 3.7549 -0.1672
H 0.4164 1.8592 -2.1653
S 0.9790 -2.6699 -0.7812
C -2.1265 2.4585 -0.9327
SMILES: CC(=O)[C@H]1C=C[C@H](c2cccs2)C=C1

25
C10H12F2O
C 0.8316 0.4177 0.6452
H 1.6240 -1.4039 1.6092
H -2.2556 -1.7963 -0.2506
H -2.3101 -0.6180 2.5450
C -1.6430 0.6293 0.9467
C 2.1552 1.2507 -2.9412
C -0.4810 1.1341 0.5323
C -2.6609 -1.6124 0.7443
H 2.3189 -0.4792 -0.6533
F -2.8423 -2.8132 1.3569
C 1.4288 0.1532 -0.7407
H -0.4617 -2.3199 2.3615
H 0.7234 -0.4045 -1.3620
H 2.7916 0.3836 -3.1155
C 1.8590 1.4079 -1.4731
C 0.7041 -0.8683 1.4026
H 1.5367 1.0732 1.1658
H 2.6272 2.1498 -3.3241
O 1.9648 2.4737 -0.9075
H 1.2194 1.0759 -3.4742
F -3.8937 -1.0559 0.6039
H -2.5527 1.2021 0.8255
C -0.4514 -1.3810 1.8242
C -1.7775 -0.7185 1.5931
H -0.4549 2.1200 0.0860
SMILES: CC(=O)C[C@H]1C=C[C@@H](C(F)F)C=C1

26
C10H13NO2
C -1.6830 1.6947 -1.1292
N -0.4566 2.2651 -1.1234
C -1.7080 0.1626 -1.2286
O -2.7170 2.3303 -1.0382
C -0.5480 -0.4187 -1.9758
C -1.8238 -0.3893 0.1641
H -0.4420 -0.1312 -3.0144
H 1.5577 -1.7943 1.7535
H -0.4094 3.2523 -0.9478
C 1.5827 -1.3273 0.7684
C 0.2952 -1.7100 -0.0068
C 1.7233 0.1739 0.8948
C 0.3461 -1.2419 -1.4294
H 0.2811 -2.8055 -0.0103
H -2.6386 -0.0442 -1.7626
C 1.3856 0.7988 2.2186
H 2.0332 0.3897 2.9948
C -0.9347 -1.2241 0.7019
O 2.0679 0.8413 -0.0605
H 2.4483 -1.7028 0.2224
H 0.3590 0.5441 2.4844
H 1.1700 -1.6073 -2.0304
H -1.0898 -1.5842 1.7131
H 1.5004 1.8769 2.1659
H -2.6863 -0.0682 0.7343
H 0.3866 1.7193 -1.0589
SMILES: CC(=O)C[C@H]1C=C[C@@H](C(N)=O)C=C1

23
C9H12O2
H -0.4299 0.6426 -1.6539
C -1.0099 -0.9090 -0.3309
H 1.7197 -0.4166 -0.9757
O 1.9102 3.1952 1.4708
C 1.1847 0.2778 -0.3405
H -1.9448 1.7261 0.0366
H -2.1312 -3.3974 -0.5947
H -0.7556 2.9492 1.7486
C -0.6598 -2.0078 -1.3127
C -0.9014 1.5032 0.2306
H -0.9712 -4.0719 -1.7738
C -1.0950 -3.3984 -0.9319
C 1.8355 0.9465 0.6131
C -0.2524 2.1764 1.1814
H -0.8138 -1.2553 0.6868
C -0.2856 0.4154 -0.5931
H -2.0938 -0.7653 -0.3972
H -0.4836 -3.7431 -0.0969
H 1.2869 1.6413 2.5514
C 1.1920 1.9577 1.5102
O -0.0722 -1.7797 -2.3468
H 2.8993 0.8015 0.7542
H 1.8720 3.5117 0.5643
SMILES: CC(=O)C[C@H]1C=C[C@H](O)C=C1